**Conformers, calculated (isolated molecules, atoms numbered as in the SMILES, hydrogens last, ±0.4 kJ/mol)**

NS(=O)(=O)c1ccc(N[C@@H]2CCC[C@H]3COCC[C@@H]32)o1

conformer: shape | ΔE (kJ/mol)
1: H21-N1-S2-O3 176°; N1-S2-C5-C6 -114°; C7-C8-N9-C10 -18°; C8-N9-C10-C11 -70°; N9 on C10 axial; C15 on C14 equatorial; C18 on C19 equatorial; C13 on C14 equatorial; C10 on C19 equatorial | 0.00
2: H21-N1-S2-O3 16°; N1-S2-C5-C6 118°; C7-C8-N9-C10 14°; C8-N9-C10-C11 -84°; N9 on C10 axial; C15 on C14 equatorial; C18 on C19 equatorial; C13 on C14 equatorial; C10 on C19 equatorial | 2.32
3: H21-N1-S2-O3 11°; N1-S2-C5-C6 119°; C7-C8-N9-C10 150°; C8-N9-C10-C11 -60°; N9 on C10 axial; C15 on C14 equatorial; C18 on C19 equatorial; C13 on C14 equatorial; C10 on C19 equatorial | 3.03
4: H21-N1-S2-O3 5°; N1-S2-C5-C6 115°; C7-C8-N9-C10 122°; C8-N9-C10-C11 -60°; N9 on C10 axial; C15 on C14 equatorial; C18 on C19 equatorial; C13 on C14 equatorial; C10 on C19 equatorial | 10.09
5: H21-N1-S2-O3 9°; N1-S2-C5-C6 -10°; C7-C8-N9-C10 -161°; C8-N9-C10-C11 -87°; N9 on C10 axial; C15 on C14 equatorial; C18 on C19 equatorial; C13 on C14 equatorial; C10 on C19 equatorial | 14.65

NS(=O)(=O)c1ccc(NCc2cncc(/C=N/O)n2)cn1

1: H22-N1-S2-O3 -141°; N1-S2-C5-C6 121°; C7-C8-N9-C10 165°; C8-N9-C10-C11 -168°; N9-C10-C11-C12 -161° | 0.00
2: H22-N1-S2-O3 -143°; N1-S2-C5-C6 119°; C7-C8-N9-C10 -166°; C8-N9-C10-C11 168°; N9-C10-C11-C12 156° | 0.23
3: H22-N1-S2-O3 -7°; N1-S2-C5-C6 120°; C7-C8-N9-C10 -17°; C8-N9-C10-C11 82°; N9-C10-C11-C12 15° | 1.32
4: H22-N1-S2-O3 123°; N1-S2-C5-C6 120°; C7-C8-N9-C10 -17°; C8-N9-C10-C11 81°; N9-C10-C11-C12 18° | 1.36
5: H22-N1-S2-O3 -13°; N1-S2-C5-C6 120°; C7-C8-N9-C10 165°; C8-N9-C10-C11 83°; N9-C10-C11-C12 13° | 3.26

NS(=O)(=O)c1ccc(NCc2cncc(/C=N\O)n2)cn1

1: H22-N1-S2-O3 7°; N1-S2-C5-C6 -121°; C7-C8-N9-C10 -165°; C8-N9-C10-C11 167°; N9-C10-C11-C12 164° | 0.00
2: H22-N1-S2-O3 -9°; N1-S2-C5-C6 122°; C7-C8-N9-C10 23°; C8-N9-C10-C11 62°; N9-C10-C11-C12 -132° | 1.22
3: H22-N1-S2-O3 121°; N1-S2-C5-C6 120°; C7-C8-N9-C10 -15°; C8-N9-C10-C11 79°; N9-C10-C11-C12 41° | 2.10
4: H22-N1-S2-O3 119°; N1-S2-C5-C6 122°; C7-C8-N9-C10 166°; C8-N9-C10-C11 81°; N9-C10-C11-C12 17° | 3.47
5: H22-N1-S2-O3 -142°; N1-S2-C5-C6 122°; C7-C8-N9-C10 168°; C8-N9-C10-C11 79°; N9-C10-C11-C12 19° | 3.51

NS(=O)(=O)c1ccc(NO)c2c1[C@@H](/C(=N/O)OC(F)(F)F)CC2

1: H24-N1-S2-O3 -150°; N1-S2-C5-C6 86°; C7-C8-N9-O10 -22°; C8-N9-O10-H29 122°; C12-C13-C14-N15 11° | 0.00
2: H24-N1-S2-O3 149°; N1-S2-C5-C6 119°; C7-C8-N9-O10 -22°; C8-N9-O10-H29 122°; C12-C13-C14-N15 41° | 2.46
3: H24-N1-S2-O3 104°; N1-S2-C5-C6 87°; C7-C8-N9-O10 -22°; C8-N9-O10-H29 122°; C12-C13-C14-N15 10° | 3.14
4: H24-N1-S2-O3 -138°; N1-S2-C5-C6 19°; C7-C8-N9-O10 -21°; C8-N9-O10-H29 122°; C12-C13-C14-N15 14° | 9.52

NS(=O)(=O)c1ccc(NO)c2c1[C@@H](/C(=N\O)OC(F)(F)F)CC2

1: H24-N1-S2-O3 0°; N1-S2-C5-C6 119°; C7-C8-N9-O10 -21°; C8-N9-O10-H29 121°; C12-C13-C14-N15 -130°; hydrogen bond N1-H···O16 2.22 Å | 0.00
2: H24-N1-S2-O3 4°; N1-S2-C5-C6 -131°; C7-C8-N9-O10 -22°; C8-N9-O10-H29 122°; C12-C13-C14-N15 -127°; hydrogen bond N1-H···O16 2.25 Å | 2.66
3: H24-N1-S2-O3 112°; N1-S2-C5-C6 94°; C7-C8-N9-O10 22°; C8-N9-O10-H29 -122°; C12-C13-C14-N15 47° | 6.62
4: H24-N1-S2-O3 -11°; N1-S2-C5-C6 91°; C7-C8-N9-O10 -23°; C8-N9-O10-H29 122°; C12-C13-C14-N15 44° | 9.54
5: H24-N1-S2-O3 -11°; N1-S2-C5-C6 17°; C7-C8-N9-O10 25°; C8-N9-O10-H29 -122°; C12-C13-C14-N15 -165° | 11.28

NS(=O)(=O)c1ccc(NS(=O)(=O)[C@@H]2COCSC2)c2onnc12

1: H24-N1-S2-O3 -129°; N1-S2-C5-C6 -125°; C7-C8-N9-S10 -41°; C8-N9-S10-O11 56°; N9-S10-C13-C14 -64°; S10 on C13 equatorial | 0.00
2: H24-N1-S2-O3 -6°; N1-S2-C5-C6 126°; C7-C8-N9-S10 -39°; C8-N9-S10-O11 39°; N9-S10-C13-C14 -174°; S10 on C13 equatorial | 4.14
3: H24-N1-S2-O3 -4°; N1-S2-C5-C6 124°; C7-C8-N9-S10 -56°; C8-N9-S10-O11 179°; N9-S10-C13-C14 66° | 10.28
4: H24-N1-S2-O3 2°; N1-S2-C5-C6 1°; C7-C8-N9-S10 52°; C8-N9-S10-O11 -44°; N9-S10-C13-C14 59°; S10 on C13 equatorial | 11.62
5: H24-N1-S2-O3 -6°; N1-S2-C5-C6 127°; C7-C8-N9-S10 81°; C8-N9-S10-O11 151°; N9-S10-C13-C14 -63°; S10 on C13 equatorial | 12.77